Computed conformers (isolated molecules, atoms numbered as in the SMILES, hydrogens last, from a machine-learned potential, ±0.004 eV)

**NC(=O)[C@H]1CS[C@H]2O[C@H](B(O)O)C[C@]2(F)C1**

conformer: shape, ΔE (eV)
- 1: H17-N1-C2-O3 2°; N1-C2-C4-C5 89°; O8-C9-B10-O11 -2°; C9-B10-O11-H24 2°; C9-B10-O12-H25 180°; hydrogen bond O11-H···O8 2.15 Å, 0.000
- 2: H17-N1-C2-O3 1°; N1-C2-C4-C5 -18°; O8-C9-B10-O11 175°; C9-B10-O11-H24 -3°; C9-B10-O12-H25 4°; hydrogen bond O12-H···O8 2.16 Å, 0.169
- 3: H17-N1-C2-O3 3°; N1-C2-C4-C5 -23°; O8-C9-B10-O11 -70°; C9-B10-O11-H24 176°; C9-B10-O12-H25 -179°, 0.346
- 4: H17-N1-C2-O3 177°; N1-C2-C4-C5 -16°; O8-C9-B10-O11 -59°; C9-B10-O11-H24 178°; C9-B10-O12-H25 179°, 0.347
- 5: H17-N1-C2-O3 3°; N1-C2-C4-C5 -21°; O8-C9-B10-O11 133°; C9-B10-O11-H24 177°; C9-B10-O12-H25 180°, 0.347

**NC(=O)[C@H]1CS[C@H]2O[C@H](B(O)O)C[C@@]2(F)C1**

- 1: H17-N1-C2-O3 -176°; N1-C2-C4-C5 145°; O8-C9-B10-O11 -173°; C9-B10-O11-H24 -179°; C9-B10-O12-H25 -3°; hydrogen bond O12-H···O8 2.19 Å, 0.000
- 2: H17-N1-C2-O3 6°; N1-C2-C4-C5 -102°; O8-C9-B10-O11 -3°; C9-B10-O11-H24 1°; C9-B10-O12-H25 179°; hydrogen bond O11-H···O8 2.19 Å, 0.077
- 3: H17-N1-C2-O3 172°; N1-C2-C4-C5 -101°; O8-C9-B10-O11 -172°; C9-B10-O11-H24 -179°; C9-B10-O12-H25 -3°; hydrogen bond O12-H···O8 2.20 Å, 0.089
- 4: H17-N1-C2-O3 -177°; N1-C2-C4-C5 118°; O8-C9-B10-O11 -134°; C9-B10-O11-H24 -177°; C9-B10-O12-H25 -179°; C2 on C4 equatorial; O8 on C7 axial; C13 on C14 equatorial; F15 on C14 axial, 0.243

**NC(=O)[C@H]1CS[C@H]2O[C@@H](B(O)O)C[C@]2(F)C1**

- 1: H17-N1-C2-O3 12°; N1-C2-C4-C5 -13°; O8-C9-B10-O11 -180°; C9-B10-O11-H24 -180°; C9-B10-O12-H25 3°; C2 on C4 axial; O8 on C7 equatorial; C13 on C14 equatorial; F15 on C14 axial; hydrogen bond O12-H···O8 2.18 Å, 0.000
- 2: H17-N1-C2-O3 154°; N1-C2-C4-C5 -13°; O8-C9-B10-O11 5°; C9-B10-O11-H24 2°; C9-B10-O12-H25 1°; C2 on C4 axial; O8 on C7 equatorial; C13 on C14 equatorial; F15 on C14 axial; hydrogen bond O11-H···O8 2.16 Å, 0.152
- 3: H17-N1-C2-O3 154°; N1-C2-C4-C5 -14°; O8-C9-B10-O11 168°; C9-B10-O11-H24 178°; C9-B10-O12-H25 -179°; C2 on C4 axial; O8 on C7 equatorial; C13 on C14 equatorial; F15 on C14 axial, 0.320

**NC(=O)[C@H]1CS[C@H]2O[C@@H](B(O)O)C[C@@]2(F)C1**

- 1: H17-N1-C2-O3 172°; N1-C2-C4-C5 -49°; O8-C9-B10-O11 4°; C9-B10-O11-H24 -2°; C9-B10-O12-H25 -179°; hydrogen bond O11-H···O8 2.20 Å, 0.000
- 2: H17-N1-C2-O3 177°; N1-C2-C4-C5 147°; O8-C9-B10-O11 6°; C9-B10-O11-H24 -2°; C9-B10-O12-H25 1°; hydrogen bond O11-H···O8 2.15 Å, 0.046
- 3: H17-N1-C2-O3 172°; N1-C2-C4-C5 -102°; O8-C9-B10-O11 6°; C9-B10-O11-H24 -2°; C9-B10-O12-H25 -179°; hydrogen bond O11-H···O8 2.18 Å, 0.054
- 4: H17-N1-C2-O3 0°; N1-C2-C4-C5 146°; O8-C9-B10-O11 60°; C9-B10-O11-H24 2°; C9-B10-O12-H25 4°; hydrogen bond O11-H···O3 1.92 Å, 0.057
- 5: H17-N1-C2-O3 -2°; N1-C2-C4-C5 148°; O8-C9-B10-O11 -155°; C9-B10-O11-H24 -175°; C9-B10-O12-H25 177°, 0.240

**NC(=O)[C@H]1CSCC[C@H]1F**

- 1: H11-N1-C2-O3 -7°; N1-C2-C4-C5 -103°; C2 on C4 equatorial; F10 on C9 axial, 0.000
- 2: H11-N1-C2-O3 167°; N1-C2-C4-C5 -150°; C2 on C4 axial; F10 on C9 equatorial, 0.032
- 3: H11-N1-C2-O3 9°; N1-C2-C4-C5 -9°; C2 on C4 equatorial; F10 on C9 axial, 0.034
- 4: H11-N1-C2-O3 166°; N1-C2-C4-C5 171°; C2 on C4 equatorial; F10 on C9 axial, 0.083
- 5: H11-N1-C2-O3 -164°; N1-C2-C4-C5 -53°; C2 on C4 axial; F10 on C9 equatorial, 0.130

**NC(=O)[C@H]1CSCC[C@@H]1F**

- 1: H11-N1-C2-O3 -163°; N1-C2-C4-C5 133°; C2 on C4 equatorial; F10 on C9 equatorial, 0.000
- 2: H11-N1-C2-O3 -161°; N1-C2-C4-C5 163°; C2 on C4 equatorial; F10 on C9 equatorial, 0.004
- 3: H11-N1-C2-O3 7°; N1-C2-C4-C5 -146°; C2 on C4 equatorial; F10 on C9 equatorial, 0.017
- 4: H11-N1-C2-O3 161°; N1-C2-C4-C5 -16°; C2 on C4 axial; F10 on C9 axial, 0.017
- 5: H11-N1-C2-O3 -172°; N1-C2-C4-C5 179°, 0.154